**Acidities, calculated (gas phase, 298.15 K, ±0.02 eV)**

C=CC(=S)CCC(C)=O

| ion formed | atom | deprotonation enthalpy (eV) |
| --- | --- | --- |
| C=CC(=S)C[CH-]C(C)=O | C | 15.216 |
| C=CC(=S)CCC([CH2-])=O | C | 15.499 |

NC1CCC(S)C1

| ion formed | atom | deprotonation enthalpy (eV) |
| --- | --- | --- |
| NC1CCC([S-])C1 | S | 15.267 |

COCC(=O)COC

| ion formed | atom | deprotonation enthalpy (eV) |
| --- | --- | --- |
| CO[CH-]C(=O)COC | C | 15.614 |

CN1CC(CO)CC1=O

| ion formed | atom | deprotonation enthalpy (eV) |
| --- | --- | --- |
| CN1CC(C[O-])CC1=O | O | 15.828 |
| CN1CC(CO)[CH-]C1=O | C | 15.955 |

C#CCC(=C)C1CC1

| ion formed | atom | deprotonation enthalpy (eV) |
| --- | --- | --- |
| [C-]#CCC(=C)C1CC1 | C | 16.397 |

C#CC(=O)CC=O

| ion formed | atom | deprotonation enthalpy (eV) |
| --- | --- | --- |
| C#CC(=O)[CH-]C=O | C | 14.297 |
| [C-]#CC(=O)CC=O | C | 15.319 |